Computed enthalpies of homolysis (isolated molecules, 298.15 K, ±0.5 kcal/mol)

[N-]=[N+]=NC=CO

bond: radicals formed; enthalpy of homolysis (kcal/mol)
O-H: [N-]=[N+]=NC=C[O] + [H]; 76.2
C-N: [N]=[N+]=[N-] + [CH]=CO; 87.7
C-O: [CH]=CN=[N+]=[N-] + [OH]; 111.3
C-H: [N-]=[N+]=N[C]=CO + [H]; 111.4
C-H: [N-]=[N+]=NC=[C]O + [H]; 114.1

CCCOC(=O)CC(C)=O

C-C: [CH2]C(=O)OCCC + C[C]=O; 78.7
C-C: CCCOC(=O)C[C]=O + [CH3]; 85.3
C-C: CCCO[C]=O + [CH2]C(C)=O; 86.1
C-C: [CH2]C + [CH2]OC(=O)CC(C)=O; 90.1
C-C: [CH3] + [CH2]COC(=O)CC(C)=O; 91.2
C-O: [CH2]CC + CC(=O)CC([O])=O; 91.3
C-H: CCCOC(=O)[CH]C(C)=O + [H]; 92.5
C-H: [CH2]C(=O)CC(=O)OCCC + [H]; 96.5
C-H: CC[CH]OC(=O)CC(C)=O + [H]; 98.8
C-H: C[CH]COC(=O)CC(C)=O + [H]; 99.2
C-O: CCC[O] + CC(=O)C[C]=O; 100.3
C-H: [CH2]CCOC(=O)CC(C)=O + [H]; 102.0

CS(=O)(=O)C1CCCC1CN

C-S: [CH3] + NCC1CCCC1[S](=O)=O; 71.8
C-S: C[S](=O)=O + NCC1[CH]CCC1; 72.6
C-C: CS(=O)(=O)C1[CH]CCC1 + [CH2]N; 81.2
C-N: [CH2]C1CCCC1S(C)(=O)=O + [NH2]; 86.9
C-H: CS(=O)(=O)C1CCCC1[CH]N + [H]; 90.5
C-H: CS(=O)(=O)C1CCC[C]1CN + [H]; 95.7
C-H: CS(=O)(=O)[C]1CCCC1CN + [H]; 96.3
C-H: CS(=O)(=O)C1[CH]CCC1CN + [H]; 97.4
C-H: CS(=O)(=O)C1C[CH]CC1CN + [H]; 98.1
C-H: CS(=O)(=O)C1CC[CH]C1CN + [H]; 98.3
N-H: CS(=O)(=O)C1CCCC1C[NH] + [H]; 100.4
C-H: [CH2]S(=O)(=O)C1CCCC1CN + [H]; 104.6

CCCC(=O)C=CCOC(C)=O

C-O: [CH2]C=CC(=O)CCC + CC([O])=O; 70.2
C-H: CCCC(=O)C=C[CH]OC(C)=O + [H]; 80.1
C-C: [CH2]CC + CC(=O)OCC=C[C]=O; 83.5
C-C: [CH2]C + [CH2]C(=O)C=CCOC(C)=O; 83.5
C-C: [CH3] + [CH2]CC(=O)C=CCOC(C)=O; 89.0
C-H: CC[CH]C(=O)C=CCOC(C)=O + [H]; 91.6
C-C: CCCC(=O)C=CCO[C]=O + [CH3]; 94.2
C-C: CCC[C]=O + [CH]=CCOC(C)=O; 96.1
C-H: C[CH]CC(=O)C=CCOC(C)=O + [H]; 98.4
C-H: [CH2]C(=O)OCC=CC(=O)CCC + [H]; 98.8
C-O: CCCC(=O)C=CC[O] + C[C]=O; 99.3
C-C: [CH]=CC(=O)CCC + [CH2]OC(C)=O; 99.6
C-H: [CH2]CCC(=O)C=CCOC(C)=O + [H]; 101.4
C-H: CCCC(=O)C=[C]COC(C)=O + [H]; 109.4
C-H: CCCC(=O)[C]=CCOC(C)=O + [H]; 111.3

ON=Cc1nnc(Cl)o1

N-O: [OH] + [N]=Cc1nnc(Cl)o1; 64.8
O-H: [O]N=Cc1nnc(Cl)o1 + [H]; 84.9
C-Cl: ON=Cc1nn[c]o1 + [Cl]; 100.4
C-H: ON=[C]c1nnc(Cl)o1 + [H]; 107.8
C-C: [CH]=NO + Clc1nn[c]o1; 119.7

COC(=O)C1CCNC(=O)C1

C-O: [CH3] + [O]C(=O)C1CCNC(=O)C1; 88.5
C-H: COC(=O)[C]1CCNC(=O)C1 + [H]; 90.8
C-H: COC(=O)C1C[CH]NC(=O)C1 + [H]; 91.0
C-C: CO[C]=O + O=C1C[CH]CCN1; 91.9
C-H: COC(=O)C1[CH]C(=O)NCC1 + [H]; 94.5
C-H: [CH2]OC(=O)C1CCNC(=O)C1 + [H]; 99.7
C-H: COC(=O)C1[CH]CNC(=O)C1 + [H]; 100.6
C-O: C[O] + O=[C]C1CCNC(=O)C1; 100.8
N-H: COC(=O)C1CC[N]C(=O)C1 + [H]; 107.9